Distorted molecules: calculated positions (Å) and forces (kJ/mol/Å, ±0.9); atoms in the order of the SMILES, hydrogens last

CC(=O)NCC(=O)O/N=C/Br:

Energy above the relaxed shape: 33.0 kJ/mol

atom x y z Fx Fy Fz
C1 -0.368 -3.097 1.694 22.3 -139.8 -37.3
C2 0.216 -1.757 1.380 -257.8 -151.3 -196.1
O3 1.184 -1.321 1.880 302.4 131.2 198.0
N4 -0.414 -1.100 0.384 -66.3 158.9 -100.3
C5 0.086 0.242 -0.022 -98.3 -172.8 -49.8
C6 -0.834 0.674 -1.172 360.0 229.6 155.7
O7 -1.720 0.084 -1.622 -252.0 -161.2 -122.5
O8 -0.506 1.914 -1.723 -18.7 -38.9 18.6
N9 0.613 2.547 -1.088 -69.6 -11.7 -51.1
C10 0.762 3.663 -1.677 103.3 -39.9 107.3
Br11 2.188 4.702 -1.067 -5.8 14.6 -10.7
H12 0.348 -3.906 1.390 -51.4 79.9 22.7
H13 -1.333 -3.322 1.227 24.6 27.1 -3.1
H14 -0.493 -3.182 2.754 -0.7 -3.2 60.5
H15 -1.226 -1.453 -0.131 62.7 17.6 57.9
H16 0.063 0.973 0.775 0.2 -1.8 20.4
H17 1.112 0.129 -0.369 -0.3 29.5 -2.0
H18 0.182 4.028 -2.479 -54.7 32.0 -68.0

NC(=O)[C@@H]1C=CCC[C@H]1CCO:

Energy above the relaxed shape: 834.9 kJ/mol

atom x y z Fx Fy Fz
N1 1.749 2.204 -0.974 -1241.9 -334.2 -1469.9
C2 0.760 1.080 -1.058 624.4 453.5 435.4
O3 0.296 0.920 -2.075 -426.9 -140.0 -711.5
C4 0.676 0.219 0.107 704.6 344.7 41.6
C5 2.076 -0.618 -0.019 -1423.1 -833.4 288.0
C6 1.745 -2.016 0.168 529.3 269.4 -11.4
C7 0.510 -2.682 0.614 -231.9 -28.3 -127.1
C8 -0.406 -1.578 1.144 -294.1 -331.6 -89.0
C9 -0.540 -0.416 0.234 -429.2 -262.0 -133.0
C10 -1.616 0.479 0.791 -482.9 1.4 -266.9
C11 -2.199 1.645 -0.241 1260.6 -104.9 394.6
O12 -2.358 1.395 -1.428 -268.5 -358.3 -978.3
H13 1.990 2.722 -1.865 -84.4 -133.7 154.3
H14 2.271 2.335 -0.379 1141.3 258.6 1377.8
H15 0.928 0.933 0.906 -44.1 -35.5 46.7
H16 2.894 -0.264 -0.192 874.0 386.4 -182.8
H17 2.721 -2.589 0.297 -136.1 17.5 -59.9
H18 0.703 -3.454 1.377 7.8 33.1 -42.5
H19 -0.128 -3.242 -0.293 185.5 131.8 202.8
H20 -1.408 -2.035 1.469 46.1 16.8 -174.3
H21 -0.340 -1.306 2.123 213.6 138.5 269.9
H22 -0.845 -0.728 -0.879 28.4 14.6 225.2
H23 -1.367 1.075 1.644 18.4 -27.4 87.9
H24 -2.682 -0.202 0.893 292.8 155.5 37.3
H25 -2.754 2.176 0.296 -570.6 399.9 340.6
H26 -1.197 2.451 -0.388 -149.5 -107.5 182.9
H27 -1.556 1.075 -1.963 -143.1 74.8 161.6

CS(=O)(=O)OCCCCN:

Energy above the relaxed shape: 1038.0 kJ/mol

atom x y z Fx Fy Fz
C1 -1.103 3.163 1.006 -540.0 -300.0 -462.0
S2 -0.340 1.738 1.430 789.3 84.8 -1682.2
O3 0.144 1.807 2.645 181.0 -104.1 1131.3
O4 1.054 1.736 0.291 -424.6 65.2 405.1
O5 -0.973 0.629 0.594 -446.5 63.3 68.3
C6 -0.813 -0.767 0.913 -354.3 0.9 35.9
C7 -0.861 -1.503 -0.406 -510.7 -21.3 42.3
C8 -0.102 -0.921 -1.556 275.8 -219.8 48.0
C9 1.315 -1.677 -1.414 288.2 256.7 -201.5
N10 2.109 -1.219 -0.142 -603.2 -2565.0 -667.5
H11 -2.103 3.182 1.451 11.9 59.1 -29.9
H12 -1.120 3.257 -0.311 -83.7 -146.6 324.9
H13 -0.626 3.996 0.866 354.2 445.1 145.7
H14 0.068 -0.633 1.325 453.0 -140.4 217.3
H15 -1.620 -1.007 1.731 138.7 -12.0 -180.5
H16 -0.805 -2.591 -0.195 39.6 61.0 -34.6
H17 -2.020 -1.343 -0.660 193.2 -54.6 28.8
H18 -0.028 0.160 -1.324 30.0 -49.1 -104.9
H19 -0.454 -1.282 -2.569 -9.8 95.4 124.6
H20 1.246 -2.797 -1.471 -23.6 115.4 59.3
H21 2.007 -1.453 -2.564 -173.8 -33.7 316.6
H22 2.241 -0.486 0.014 327.5 2501.7 424.6
H23 2.979 -1.673 -0.099 87.7 -101.9 -9.5

C=C/C=C(\CC=C)C(=O)c1ccc(F)cc1:

Energy above the relaxed shape: 158.9 kJ/mol

atom x y z Fx Fy Fz
C1 -3.779 0.363 0.103 24.6 13.2 -33.3
C2 -2.711 0.555 0.870 195.6 23.2 -51.5
C3 -1.335 0.664 0.268 -279.5 -53.1 -41.2
C4 -0.249 0.829 0.975 242.7 20.5 162.5
C5 -0.155 1.030 2.494 -111.5 -95.2 -67.2
C6 -0.069 -0.257 3.317 -81.9 30.2 -332.7
C7 -0.269 -1.453 2.758 42.2 -193.0 321.2
C8 1.088 0.933 0.296 -14.2 -100.7 -120.0
O9 1.981 1.559 0.815 41.5 21.6 -6.8
C10 1.355 0.209 -1.088 -110.1 269.8 409.2
C11 0.771 -0.955 -1.380 -99.9 -181.8 -55.5
C12 1.055 -1.561 -2.607 57.1 -74.8 -124.7
C13 1.913 -1.017 -3.533 -21.1 390.4 473.2
F14 2.160 -1.535 -4.684 53.7 -45.6 -129.6
C15 2.492 0.285 -3.040 264.9 -365.1 -920.1
C16 2.216 0.866 -1.935 25.1 200.4 283.5
H17 -3.746 0.313 -0.981 24.3 -2.0 15.2
H18 -4.730 0.289 0.543 -107.7 -13.2 42.6
H19 -2.742 0.626 1.962 -28.7 -9.9 -46.2
H20 -1.236 0.545 -0.810 -25.6 11.1 16.5
H21 -1.003 1.638 2.804 -6.4 -3.0 25.2
H22 0.715 1.596 2.662 105.8 80.2 27.5
H23 0.128 -0.143 4.322 34.9 8.9 191.8
H24 -0.229 -2.380 3.459 -1.3 160.3 -131.9
H25 -0.459 -1.681 1.749 -23.0 19.6 -104.6
H26 0.044 -1.470 -0.732 60.3 49.0 -17.7
H27 0.686 -2.513 -2.868 -79.9 -96.1 2.1
H28 3.235 0.711 -3.836 -130.4 -42.6 165.2
H29 2.749 1.793 -1.723 -51.5 -22.4 47.4

C=C(C)CN(C)/C=C\P(C)C:

Energy above the relaxed shape: 33.9 kJ/mol

atom x y z Fx Fy Fz
C1 1.915 -1.097 -0.404 206.8 552.4 -133.3
C2 0.757 -1.566 -0.679 -244.0 -196.2 -19.9
C3 0.408 -2.951 -0.229 -36.5 -18.9 -5.4
C4 -0.358 -0.862 -1.412 12.1 11.3 0.3
N5 -0.086 0.487 -1.836 -0.2 -2.5 -2.6
C6 0.573 0.634 -3.116 0.2 0.2 1.7
C7 -0.131 1.546 -0.976 1.3 1.6 2.8
C8 -0.455 1.628 0.337 -1.0 -0.8 0.8
P9 -0.869 0.351 1.546 -2.3 4.0 0.8
C10 -2.289 1.191 2.362 2.1 -2.5 -1.9
C11 0.412 0.718 2.814 1.6 -2.0 -0.5
H12 2.143 0.021 -0.737 -40.4 -225.7 68.5
H13 2.711 -1.531 0.096 98.4 -114.6 85.5
H14 0.080 -3.565 -1.070 -1.9 -4.5 0.4
H15 -0.415 -2.909 0.487 -1.3 -3.4 0.4
H16 1.256 -3.439 0.245 -0.6 1.5 -0.6
H17 -0.612 -1.447 -2.302 3.0 0.7 2.8
H18 -1.243 -0.864 -0.770 4.3 -1.3 0.2
H19 1.572 0.189 -3.118 -0.5 0.6 0.2
H20 0.664 1.690 -3.360 0.0 -0.6 0.1
H21 -0.018 0.151 -3.895 0.0 -0.4 -0.9
H22 0.126 2.476 -1.473 0.3 0.1 -0.5
H23 -0.434 2.644 0.726 0.0 -1.1 -0.6
H24 -2.559 0.649 3.268 -0.5 -0.2 1.0
H25 -2.050 2.223 2.624 0.5 1.1 0.1
H26 -3.148 1.188 1.692 -0.6 0.2 0.0
H27 1.380 0.376 2.451 -0.6 0.5 0.0
H28 0.177 0.182 3.734 0.1 0.1 0.2
H29 0.469 1.787 3.028 -0.3 0.6 0.2

C=CN(C(=O)O)[S@@](C)=O:

Energy above the relaxed shape: 249.4 kJ/mol

atom x y z Fx Fy Fz
C1 -2.061 0.616 1.318 823.9 -464.5 30.0
C2 -1.156 1.030 0.381 -814.6 385.0 70.8
N3 -0.026 0.635 -0.084 340.5 -121.6 79.3
C4 0.510 1.249 -1.188 436.7 -371.1 135.7
O5 -0.036 1.864 -1.970 -380.0 389.5 -340.2
O6 1.748 0.841 -1.418 297.0 -87.7 173.9
S7 0.830 -0.454 0.899 -596.8 -199.0 68.2
C8 0.584 -1.832 -0.164 -125.2 -348.8 -24.7
O9 2.196 -0.314 0.724 693.8 156.0 15.2
H10 -1.768 -0.276 1.999 -73.5 151.8 -107.0
H11 -2.953 0.944 1.370 -558.4 261.2 36.5
H12 -1.613 1.899 -0.242 108.5 -146.1 82.0
H13 2.325 0.422 -0.560 -215.1 117.0 -232.8
H14 -0.480 -2.161 -0.364 79.5 93.3 36.1
H15 0.993 -2.816 0.362 -17.2 220.2 -113.2
H16 1.041 -1.583 -1.151 0.9 -35.2 90.4

CO[C@H]1CC[C@@H](Oc2ccccc2)CC1:

Energy above the relaxed shape: 65.4 kJ/mol

atom x y z Fx Fy Fz
C1 -2.614 0.905 -3.379 -1.1 0.3 -1.5
O2 -1.307 1.182 -2.936 2.1 0.2 0.1
C3 -1.261 1.945 -1.739 0.5 -2.3 2.1
C4 -1.761 1.155 -0.531 1.2 -0.7 -2.9
C5 -0.873 -0.055 -0.258 -0.8 1.7 0.6
C6 0.563 0.392 -0.036 1.0 0.4 4.5
O7 1.434 -0.721 0.154 5.3 -3.8 -4.4
C8 1.450 -1.346 1.361 1.7 -20.3 37.6
C9 0.718 -0.951 2.479 -0.6 2.2 -5.6
C10 0.842 -1.666 3.670 29.6 -23.7 -29.9
C11 1.680 -2.767 3.759 151.7 -147.8 -92.9
C12 2.485 -3.259 2.642 -658.2 858.2 -56.5
C13 2.294 -2.456 1.447 103.3 -187.3 120.3
C14 1.080 1.148 -1.244 2.2 -1.8 -1.2
C15 0.190 2.352 -1.543 -1.0 1.6 -2.6
H16 -3.120 0.173 -2.745 0.0 -0.8 0.4
H17 -3.218 1.817 -3.412 -1.0 0.7 -0.5
H18 -2.532 0.498 -4.383 0.4 -0.3 1.0
H19 -1.882 2.840 -1.872 -0.6 1.0 -0.1
H20 -2.796 0.845 -0.676 -1.2 0.0 0.4
H21 -1.758 1.826 0.333 0.0 0.8 1.2
H22 -1.242 -0.615 0.601 0.2 -0.5 0.7
H23 -0.885 -0.726 -1.119 -0.2 -0.7 -0.8
H24 0.622 1.048 0.841 -0.5 -0.6 -1.5
H25 0.050 -0.104 2.442 0.2 1.0 -0.6
H26 0.268 -1.351 4.530 3.6 -5.4 2.2
H27 1.766 -3.315 4.686 -13.2 8.8 17.1
H28 3.065 -4.013 2.686 381.2 -495.7 28.4
H29 2.852 -2.746 0.568 -4.6 14.7 -18.0
H30 1.088 0.471 -2.099 -0.1 1.3 0.9
H31 2.106 1.466 -1.060 -1.5 -0.5 -0.2
H32 0.238 3.065 -0.716 0.1 0.0 0.3
H33 0.537 2.866 -2.439 0.4 -0.8 1.3